# Isomers, calculated (isolated molecules, 298.15 K)

## C10H15F3N5O3P (±1.3 kJ/mol)

| isomer | ΔH relative to the lowest isomer listed (kJ/mol) |
| --- | --- |
| CP(C)[C@H]1NC[C@@H](O)[C@H]1NC(=O)Oc1cnn(C(F)(F)F)n1 | 0 |
| CP(C)[C@H]1NC[C@@H](O)[C@@H]1NC(=O)Oc1cnn(C(F)(F)F)n1 | 2 |
| CP(C)[C@H]1NC[C@H](O)[C@@H]1NC(=O)Oc1cnn(C(F)(F)F)n1 | 3 |
| CP(C)[C@H]1NC[C@H](O)[C@H]1NC(=O)Oc1cnn(C(F)(F)F)n1 | 4 |

## C9H15NO2 (±0.9 kJ/mol)

| isomer | ΔH relative to the lowest isomer listed (kJ/mol) |
| --- | --- |
| CC(=O)[C@H]1CCC[C@@H](C(C)=O)N1 | 0 |
| CC(=O)[C@H]1CCC[C@H](C(C)=O)N1 | 1 |

## C6H11FO3 (±1.9 kJ/mol)

| isomer | ΔH relative to the lowest isomer listed (kJ/mol) |
| --- | --- |
| CC(=O)C[C@H](O)[C@H](O)CF | 0 |
| CO[C@H](O)CC(=O)CCF | 33 |

## C12H13ClF2N2O3S (±1.3 kJ/mol)

| isomer | ΔH relative to the lowest isomer listed (kJ/mol) |
| --- | --- |
| O=C[C@]1(C(F)F)CCC[C@H]1NS(=O)(=O)c1cc(Cl)ccn1 | 0 |
| O=C[C@]1(C(F)F)CCC[C@@H]1NS(=O)(=O)c1cc(Cl)ccn1 | 4 |

## C10H19NO (±0.9 kJ/mol)

| isomer | ΔH relative to the lowest isomer listed (kJ/mol) |
| --- | --- |
| C=C[C@H](CN)O/C=C/C(C)(C)C | 0 |
| C=C[C@H](CN)O/C=C\C(C)(C)C | 1 |

## C6H8N2O2S (±0.9 kJ/mol)

| isomer | ΔH relative to the lowest isomer listed (kJ/mol) |
| --- | --- |
| CS(=O)(=O)/N=C/C=C/CC#N | 0 |
| CS(=O)(=O)/N=C/C=C\CC#N | 8 |
| CS(=O)(=O)/N=C\C=C\CC#N | 10 |
| CS(=O)(=O)/N=C\C=C/CC#N | 22 |

## C10H19N3O3S (±1.1 kJ/mol)

| isomer | ΔH relative to the lowest isomer listed (kJ/mol) |
| --- | --- |
| NS(=O)(=O)[C@H]1[C@@H]2CCNC[C@H]2O[C@H]2CCN[C@@H]12 | 0 |
| NS(=O)(=O)[C@H]1[C@@H]2CCNC[C@H]2O[C@H]2CCN[C@H]12 | 17 |
| NS(=O)(=O)[C@H]1[C@H]2CCNC[C@@H]2O[C@@H]2CCN[C@@H]12 | 26 |
| NS(=O)(=O)[C@H]1[C@@H]2CCNC[C@H]2O[C@@H]2CCN[C@H]12 | 26 |

## C5H8ClN (±0.7 kJ/mol)

| isomer | ΔH relative to the lowest isomer listed (kJ/mol) |
| --- | --- |
| C=CCN/C=C\Cl | 0 |
| C=CCN/C=C/Cl | 12 |